Molecules in contact, computed (isolated molecules, best geometry found, against the relaxed molecules far apart, ±0.1 kcal/mol)

{"pair": "FN1CCCO1 with C#C", "binding_energy_kcal_per_mol": 3.5}
{"pair": "C=CCC#[N+][O-] with c1ccoc1", "binding_energy_kcal_per_mol": 4.6}